## Calculated isomers (gas phase, 298.15 K)

### C17H20N2O3S2 (±0.3 kcal/mol)

isomer	ΔH relative to the lowest isomer listed (kcal/mol)
NS(=O)(=O)[C@H]1CCSCC[C@H](C(=O)c2cccc3ncccc23)C1	0.0
NS(=O)(=O)[C@H]1CCSCC[C@@H](C(=O)c2cccc3ncccc23)C1	1.3

### C10H12OS (±0.2 kcal/mol)

isomer	ΔH relative to the lowest isomer listed (kcal/mol)
C=CCC/C(O)=C\c1cccs1	2.4
C=CCC/C(O)=C/c1cccs1	0.0

### C9H5N5O2S (±0.3 kcal/mol)

isomer	ΔH relative to the lowest isomer listed (kcal/mol)
C#Cc1nc(C(C)=O)sc1/C=N/c1nnon1	0.0
C#Cc1nc(C(C)=O)sc1/C=N\c1nnon1	6.0

### C3HBrN2O2S (±0.4 kcal/mol)

isomer	ΔH relative to the lowest isomer listed (kcal/mol)
O=[N+]([O-])c1nc(Br)cs1	2.1
O=[N+]([O-])c1csc(Br)n1	0.0

### C7H9NO3 (±0.2 kcal/mol)

isomer	ΔH relative to the lowest isomer listed (kcal/mol)
CC(=O)O/C=C/C=N\[C@H]1CO1	3.8
CC(=O)O/C=C\C=N\[C@H]1CO1	0.5
CC(=O)O/C=C\C=N/[C@H]1CO1	4.6
CC(=O)O/C=C/C=N/[C@H]1CO1	0.0

### C5H9B2N5O5 (±0.7 kcal/mol)

isomer	ΔH relative to the lowest isomer listed (kcal/mol)
Nc1cc(NB(O)OB(O)O)c(/C=N/O)nn1	21.7
CC(=O)Nc1nnc(B(O)O)nc1NB(O)O	0.0

### C12H20N2O3 (±0.3 kcal/mol)

isomer	ΔH relative to the lowest isomer listed (kcal/mol)
CC[C@H](N[C@@H]1COC[C@H](OC)C1)c1ncco1	3.4
CC[C@H](N[C@H]1COC[C@H](OC)C1)c1ncco1	1.3
CC[C@H](N[C@@H]1COC[C@@H](OC)C1)c1ncco1	0.0
CC[C@H](N[C@H]1COC[C@@H](OC)C1)c1ncco1	0.7

### C11H12O4 (±0.7 kcal/mol)

isomer	ΔH relative to the lowest isomer listed (kcal/mol)
CC(=O)O[C@H](C=O)COc1ccccc1	11.0
O=C[C@H](CCC(=O)O)Oc1ccccc1	0.4
O=C[C@H](COc1ccccc1)CC(=O)O	0.0